Calculated effects of one substituent (gas phase, 298.15 K, from a machine-learned potential, ±0.4 kcal/mol)

**Bond dissociation enthalpy**

substituent    molecule          product                   bond dissociation enthalpy (kcal/mol)
hydroxymethyl  CCCC(O)CCO        CCC[C](O)CCO + [H]        93.1
hydroxy        CCCC(O)CO         CCC[C](O)CO + [H]         93.4
chloro         CCCC(O)CCl        CCC[C](O)CCl + [H]        93.5
formyl         CCCC(O)CC=O       CCC[C](O)CC=O + [H]       93.6
phenyl         CCCC(O)Cc1ccccc1  CCC[C](O)Cc1ccccc1 + [H]  94.0
methoxy        CCCC(O)COC        CCC[C](O)COC + [H]        94.4
ethynyl        C#CCC(O)CCC       C#CC[C](O)CCC + [H]       94.9
fluoro         CCCC(O)CF         CCC[C](O)CF + [H]         94.9

substituent      molecule                 product                          bond dissociation enthalpy (kcal/mol)
tert-butyl       CC(C)(C)CNC(=O)OCC1CC1   CC(C)(C)C[N]C(=O)OCC1CC1 + [H]   107.2
hydroxymethyl    O=C(NCCO)OCC1CC1         O=C([N]CCO)OCC1CC1 + [H]         107.3
phenyl           O=C(NCc1ccccc1)OCC1CC1   O=C([N]Cc1ccccc1)OCC1CC1 + [H]   107.9
hydroxy          O=C(NCO)OCC1CC1          O=C([N]CO)OCC1CC1 + [H]          109.1
benzyl           O=C(NCCc1ccccc1)OCC1CC1  O=C([N]CCc1ccccc1)OCC1CC1 + [H]  109.4
trifluoromethyl  O=C(NCC(F)(F)F)OCC1CC1   O=C([N]CC(F)(F)F)OCC1CC1 + [H]   109.6
fluoro           O=C(NCF)OCC1CC1          O=C([N]CF)OCC1CC1 + [H]          110.4
acetamido        CC(=O)NCNC(=O)OCC1CC1    CC(=O)NC[N]C(=O)OCC1CC1 + [H]    111.3

**Deprotonation enthalpy**

substituent      molecule                    product                     deprotonation enthalpy (kcal/mol)
phenyl           Clc1ccc(-c2ccccc2)[nH]1     Clc1ccc(-c2ccccc2)[n-]1     338.5
methoxycarbonyl  COC(=O)c1ccc(Cl)[nH]1       COC(=O)c1ccc(Cl)[n-]1       338.6
4-aminophenyl    Nc1ccc(-c2ccc(Cl)[nH]2)cc1  Nc1ccc(-c2ccc(Cl)[n-]2)cc1  341.4
methylthio       CSc1ccc(Cl)[nH]1            CSc1ccc(Cl)[n-]1            341.6
tert-butyl       CC(C)(C)c1ccc(Cl)[nH]1      CC(C)(C)c1ccc(Cl)[n-]1      345.0
cyclopropyl      Clc1ccc(C2CC2)[nH]1         Clc1ccc(C2CC2)[n-]1         345.3
isopropyl        CC(C)c1ccc(Cl)[nH]1         CC(C)c1ccc(Cl)[n-]1         345.7
methyl           Cc1ccc(Cl)[nH]1             Cc1ccc(Cl)[n-]1             347.9